Computed bond strengths (gas phase, 298.15 K, some bonds left out, machine-learned potential, ±2 kJ/mol)

**CN1CCc2ccccc21**

bond	radicals formed	bond dissociation enthalpy (kJ/mol)
C-N	[CH3] (methyl radical) + c1ccc2c(c1)CC[N]2	289.0
C-H	CN1C[CH]c2ccccc21 + [H] (hydrogen atom)	357.4
C-H	CN1[CH]Cc2ccccc21 + [H] (hydrogen atom)	377.9
C-H	[CH2]N1CCc2ccccc21 + [H] (hydrogen atom)	380.3
C-H	CN1CCc2cc[c]cc21 + [H] (hydrogen atom)	470.4
C-H	CN1CCc2[c]cccc21 + [H] (hydrogen atom)	470.6
C-H	CN1CCc2ccc[c]c21 + [H] (hydrogen atom)	473.7
C-H	CN1CCc2c[c]ccc21 + [H] (hydrogen atom)	474.1

**N#Cc1cccc(NC(=O)NC#CC2CC2)c1**

bond	radicals formed	bond dissociation enthalpy (kJ/mol)
C-N	N#Cc1cccc(N[C]=O)c1 + [NH]C#CC1CC1	325.3
N-H	N#Cc1cccc(NC(=O)[N]C#CC2CC2)c1 + [H] (hydrogen atom)	364.8
C-N	N#Cc1cccc([NH])c1 + O=[C]NC#CC1CC1	371.1
N-H	N#Cc1cccc([N]C(=O)NC#CC2CC2)c1 + [H] (hydrogen atom)	411.2
C-H	N#Cc1cccc(NC(=O)NC#C[C]2CC2)c1 + [H] (hydrogen atom)	413.4
C-H	N#Cc1cccc(NC(=O)NC#CC2[CH]C2)c1 + [H] (hydrogen atom)	457.6
C-N	N#Cc1c[c]ccc1 + [NH]C(=O)NC#CC1CC1	463.4
C-H	N#Cc1c[c]cc(NC(=O)NC#CC2CC2)c1 + [H] (hydrogen atom)	473.9
C-H	N#Cc1cc[c]c(NC(=O)NC#CC2CC2)c1 + [H] (hydrogen atom)	476.5
C-H	N#Cc1[c]c(NC(=O)NC#CC2CC2)ccc1 + [H] (hydrogen atom)	481.3
C-H	N#Cc1[c]ccc(NC(=O)NC#CC2CC2)c1 + [H] (hydrogen atom)	482.5
C-N	N#Cc1cccc(NC([NH])=O)c1 + [C]#CC1CC1	510.4
C-C	[C]#CNC(=O)Nc1cccc(C#N)c1 + [CH]1CC1	513.5
C-C	[C]#N + O=C(NC#CC1CC1)Nc1c[c]ccc1	559.4

**CSC(C)(N)C#N**

bond	radicals formed	bond dissociation enthalpy (kJ/mol)
C-S	C[S] + C[C](N)C#N	233.5
C-N	CS[C](C)C#N + [NH2] (amino radical)	295.8
C-C	CS[C](N)C#N + [CH3] (methyl radical)	303.5
C-S	[CH3] (methyl radical) + CC(N)([S])C#N	316.3
C-H	[CH2]SC(C)(N)C#N + [H] (hydrogen atom)	396.5
N-H	CSC(C)([NH])C#N + [H] (hydrogen atom)	423.5
C-H	[CH2]C(N)(C#N)SC + [H] (hydrogen atom)	428.6
C-C	CS[C](C)N + [C]#N	449.2

**COC(=O)N(O)c1cc2ccccc2cn1**

bond	radicals formed	bond dissociation enthalpy (kJ/mol)
N-O	COC(=O)[N]c1cc2ccccc2cn1 + [OH] (hydroxyl radical)	220.9
C-N	CO[C]=O + O[N]c1cc2ccccc2cn1	284.2
C-N	COC(=O)[N]O + [c]1cc2ccccc2cn1	346.8
O-H	COC(=O)N([O])c1cc2ccccc2cn1 + [H] (hydrogen atom)	349.3
C-O	C[O] (methoxy radical) + O=[C]N(O)c1cc2ccccc2cn1	407.7
C-H	[CH2]OC(=O)N(O)c1cc2ccccc2cn1 + [H] (hydrogen atom)	416.3
C-H	COC(=O)N(O)c1cc2ccccc2[c]n1 + [H] (hydrogen atom)	452.4
C-H	COC(=O)N(O)c1cc2c[c]ccc2cn1 + [H] (hydrogen atom)	471.3
C-H	COC(=O)N(O)c1cc2cc[c]cc2cn1 + [H] (hydrogen atom)	473.9
C-H	COC(=O)N(O)c1cc2ccc[c]c2cn1 + [H] (hydrogen atom)	474.4
C-H	COC(=O)N(O)c1cc2[c]cccc2cn1 + [H] (hydrogen atom)	476.6
C-H	COC(=O)N(O)c1[c]c2ccccc2cn1 + [H] (hydrogen atom)	481.3

**COC(=O)C1(F)CCNC1**

bond	radicals formed	bond dissociation enthalpy (kJ/mol)
C-O	[CH3] (methyl radical) + [O]C(=O)C1(F)CCNC1	370.2
C-H	COC(=O)C1(F)[CH]NCC1 + [H] (hydrogen atom)	373.9
C-C	CO[C]=O + F[C]1CCNC1	386.4
N-H	COC(=O)C1(F)CC[N]C1 + [H] (hydrogen atom)	389.0
C-H	COC(=O)C1(F)C[CH]NC1 + [H] (hydrogen atom)	389.5
C-O	C[O] (methoxy radical) + O=[C]C1(F)CCNC1	415.5
C-H	COC(=O)C1(F)[CH]CNC1 + [H] (hydrogen atom)	417.3
C-F	COC(=O)[C]1CCNC1 + [F] (fluorine atom)	436.5